**Geometry and vibrations, computed (gas phase, Å, at the energy minimum)**

C=C(C)[C@H]1C(=O)NC(=O)[C@H]1CC(C)=O, C10H13NO3:

Harmonic vibrations (cm^-1): 41, 52, 70, 92, 118, 122, 138, 166, 194, 223, 240, 307, 331, 384, 433, 457, 465, 507, 557, 612, 629, 642, 648, 705, 730, 753, 816, 840, 857, 914, 931, 934, 971, 993, 1015, 1034, 1070, 1089, 1165, 1182, 1191, 1220, 1237, 1293, 1303, 1308, 1336, 1361, 1372, 1392, 1412, 1421, 1456, 1461, 1474, 1486, 1493, 1504, 1702, 1773, 1800, 1841, 3026, 3042, 3047, 3054, 3086, 3092, 3114, 3120, 3131, 3145, 3165, 3237, 3622
Zero-point energy: 137.5 kcal/mol
Entropy at 298.15 K (vibrations below 60 cm^-1 counted as 60): 497.3 J/(mol K)
Rotational constants (GHz): 0.980, 0.574, 0.454

27
C=C(C)[C@H]1C(=O)NC(=O)[C@H]1CC(C)=O
C 0.85 -1.86 -1.13
C 0.80 -0.53 -1.12
C 0.21 0.26 -2.26
C 1.33 0.24 0.06
C 2.12 1.46 -0.42
O 3.18 1.47 -0.98
N 1.36 2.58 -0.14
C 0.18 2.32 0.55
O -0.67 3.13 0.79
C 0.23 0.86 0.95
C -1.13 0.19 0.94
C -1.08 -1.18 1.58
C -2.29 -2.05 1.37
O -0.13 -1.55 2.23
H 1.29 -2.41 -0.31
H 0.46 -2.43 -1.96
H -0.55 0.96 -1.92
H -0.24 -0.41 -2.99
H 0.99 0.84 -2.76
H 1.99 -0.40 0.64
H 1.62 3.51 -0.44
H 0.60 0.85 1.98
H -1.53 0.10 -0.06
H -1.84 0.81 1.50
H -2.33 -2.34 0.32
H -2.22 -2.94 1.99
H -3.20 -1.50 1.59

C=C(C)[C@H]1C(=O)NC(=O)[C@@H]1CC(C)=O, C10H13NO3:

Harmonic vibrations (cm^-1): 30, 38, 59, 85, 109, 117, 142, 154, 182, 211, 236, 280, 338, 407, 422, 459, 475, 510, 539, 606, 626, 633, 659, 693, 732, 752, 802, 813, 876, 912, 922, 946, 982, 999, 1026, 1050, 1074, 1075, 1132, 1194, 1198, 1221, 1257, 1268, 1314, 1339, 1344, 1372, 1380, 1390, 1409, 1420, 1446, 1456, 1474, 1486, 1492, 1504, 1704, 1773, 1799, 1841, 3031, 3039, 3046, 3054, 3084, 3086, 3093, 3117, 3134, 3144, 3166, 3233, 3625
Zero-point energy: 137.3 kcal/mol
Entropy at 298.15 K (vibrations below 60 cm^-1 counted as 60): 502.4 J/(mol K)
Rotational constants (GHz): 0.971, 0.558, 0.454

27
C=C(C)[C@H]1C(=O)NC(=O)[C@@H]1CC(C)=O
C -0.37 2.01 2.08
C -1.06 1.02 1.51
C -2.56 1.00 1.48
C -0.35 -0.14 0.86
C -0.90 -1.50 1.28
O -1.14 -1.88 2.39
N -1.06 -2.25 0.13
C -0.72 -1.60 -1.04
O -0.70 -2.09 -2.14
C -0.43 -0.15 -0.68
C 0.77 0.40 -1.42
C 2.02 -0.43 -1.22
C 3.24 -0.00 -1.99
O 2.03 -1.39 -0.48
H -0.87 2.85 2.53
H 0.71 1.98 2.12
H -2.94 0.87 0.47
H -2.94 0.16 2.07
H -2.97 1.92 1.89
H 0.70 -0.14 1.17
H -1.31 -3.23 0.15
H -1.31 0.41 -0.99
H 0.97 1.43 -1.12
H 0.56 0.43 -2.49
H 3.07 -0.18 -3.05
H 3.42 1.07 -1.86
H 4.11 -0.57 -1.66

C[S@](=O)[C@@H](O)/C=C/N, C4H9NO2S:

Harmonic vibrations (cm^-1): 62, 72, 163, 198, 204, 224, 284, 317, 356, 373, 400, 498, 550, 569, 610, 706, 732, 836, 945, 963, 976, 1047, 1071, 1111, 1156, 1190, 1268, 1309, 1328, 1330, 1369, 1451, 1456, 1474, 1657, 1734, 2993, 3043, 3149, 3160, 3166, 3171, 3573, 3678, 3682
Zero-point energy: 85.2 kcal/mol
Entropy at 298.15 K (vibrations below 60 cm^-1 counted as 60): 404.9 J/(mol K)
Rotational constants (GHz): 3.080, 0.992, 0.808

17
C[S@](=O)[C@@H](O)/C=C/N
C 2.06 0.89 0.29
S 1.46 0.36 -1.32
O 1.63 1.51 -2.25
C -0.34 0.44 -0.89
O -0.98 0.60 -2.13
C -0.79 -0.78 -0.20
C -1.21 -0.75 1.07
N -1.53 -1.86 1.84
H 1.74 0.16 1.04
H 1.67 1.88 0.50
H 3.15 0.91 0.23
H -0.45 1.34 -0.26
H -0.45 1.23 -2.63
H -0.75 -1.71 -0.76
H -1.27 0.19 1.60
H -1.70 -2.71 1.33
H -2.23 -1.70 2.55